Electron affinities of radicals, calculated (gas phase, 298.15 K, ±2 kJ/mol)

radical: anion | electron affinity (kJ/mol)
[CH2]C(=O)OC1COC(Cl)C1: [CH2-]C(=O)OC1COC(Cl)C1 | 206